Conformers, computed (isolated molecules, atoms numbered as in the SMILES, hydrogens last, machine-learned potential, ±0.1 kcal/mol)

C[C@H]1Cc2ccccc2C[C@H]1F

{"conformer": "1", "shape": "differs in other angles", "energy_above_the_lowest_kcal_per_mol": 0.00}
{"conformer": "2", "shape": "differs in other angles", "energy_above_the_lowest_kcal_per_mol": 0.49}

C[C@H]1Cc2ccnc([C@H](O)c3ncn[nH]3)c2[C@@H]1/C=N/O

{"conformer": "1", "shape": "N7-C8-C9-O10 34°; C8-C9-O10-H30 -28°; C8-C9-C11-N12 -44°; C16-C17-C18-N19 124°; C18-N19-O20-H35 180°; hydrogen bond O10-H···N7 2.04 Å", "energy_above_the_lowest_kcal_per_mol": 0.00}
{"conformer": "2", "shape": "N7-C8-C9-O10 -7°; C8-C9-O10-H30 10°; C8-C9-C11-N12 -95°; C16-C17-C18-N19 -6°; C18-N19-O20-H35 -171°; hydrogen bond O10-H···N7 1.87 Å", "energy_above_the_lowest_kcal_per_mol": 0.45}
{"conformer": "3", "shape": "N7-C8-C9-O10 -179°; C8-C9-O10-H30 -136°; C8-C9-C11-N12 135°; C16-C17-C18-N19 -108°; C18-N19-O20-H35 178°; hydrogen bond O10-H···N12 2.06 Å; hydrogen bond N15-H···N7 2.29 Å", "energy_above_the_lowest_kcal_per_mol": 1.08}
{"conformer": "4", "shape": "N7-C8-C9-O10 146°; C8-C9-O10-H30 -153°; C8-C9-C11-N12 152°; C16-C17-C18-N19 -37°; C18-N19-O20-H35 180°; hydrogen bond O10-H···N12 2.11 Å; hydrogen bond N15-H···N7 2.14 Å", "energy_above_the_lowest_kcal_per_mol": 2.44}

C[C@H]1Cc2ccnc([C@H](O)c3ncn[nH]3)c2[C@@H]1/C=N\O

{"conformer": "1", "shape": "N7-C8-C9-O10 34°; C8-C9-O10-H30 -28°; C8-C9-C11-N12 -45°; C16-C17-C18-N19 117°; C18-N19-O20-H35 179°; hydrogen bond O10-H···N7 2.04 Å", "energy_above_the_lowest_kcal_per_mol": 0.00}
{"conformer": "2", "shape": "N7-C8-C9-O10 -171°; C8-C9-O10-H30 -132°; C8-C9-C11-N12 132°; C16-C17-C18-N19 173°; C18-N19-O20-H35 -177°; hydrogen bond O10-H···N12 2.09 Å", "energy_above_the_lowest_kcal_per_mol": 1.47}
{"conformer": "3", "shape": "N7-C8-C9-O10 -176°; C8-C9-O10-H30 -134°; C8-C9-C11-N12 134°; C16-C17-C18-N19 173°; C18-N19-O20-H35 -177°; hydrogen bond O10-H···N12 2.08 Å", "energy_above_the_lowest_kcal_per_mol": 1.47}
{"conformer": "4", "shape": "N7-C8-C9-O10 170°; C8-C9-O10-H30 -139°; C8-C9-C11-N12 140°; C16-C17-C18-N19 -63°; C18-N19-O20-H35 179°; hydrogen bond O10-H···N12 2.02 Å; hydrogen bond N15-H···N7 2.21 Å", "energy_above_the_lowest_kcal_per_mol": 2.42}

C[C@H]1Cc2ccnc([C@@H](O)c3ncn[nH]3)c2[C@H]1/C=N\O

{"conformer": "1", "shape": "N7-C8-C9-O10 -35°; C8-C9-O10-H30 28°; C8-C9-C11-N12 42°; C16-C17-C18-N19 -152°; C18-N19-O20-H35 176°; hydrogen bond O10-H···N7 2.07 Å", "energy_above_the_lowest_kcal_per_mol": 0.00}
{"conformer": "2", "shape": "N7-C8-C9-O10 -44°; C8-C9-O10-H30 34°; C8-C9-C11-N12 130°; C16-C17-C18-N19 -100°; C18-N19-O20-H35 142°; hydrogen bond O10-H···N7 2.16 Å; hydrogen bond O20-H···N12 2.05 Å", "energy_above_the_lowest_kcal_per_mol": 0.22}
{"conformer": "3", "shape": "N7-C8-C9-O10 173°; C8-C9-O10-H30 131°; C8-C9-C11-N12 -132°; C16-C17-C18-N19 -151°; C18-N19-O20-H35 176°; hydrogen bond O10-H···N12 2.08 Å", "energy_above_the_lowest_kcal_per_mol": 0.96}
{"conformer": "4", "shape": "N7-C8-C9-O10 -163°; C8-C9-O10-H30 143°; C8-C9-C11-N12 -143°; C16-C17-C18-N19 55°; C18-N19-O20-H35 -178°; hydrogen bond O10-H···N12 2.04 Å; hydrogen bond N15-H···N7 2.17 Å", "energy_above_the_lowest_kcal_per_mol": 1.36}

C[C@H]1Cc2ccsc2C[C@@H]1[Si](C)(C)CN

{"conformer": "1", "shape": "C9-C10-Si11-C12 155°; C10-Si11-C14-N15 58°; Si11-C14-N15-H35 61°", "energy_above_the_lowest_kcal_per_mol": 0.00}
{"conformer": "2", "shape": "C9-C10-Si11-C12 40°; C10-Si11-C14-N15 -55°; Si11-C14-N15-H35 -179°", "energy_above_the_lowest_kcal_per_mol": 0.46}
{"conformer": "3", "shape": "C9-C10-Si11-C12 156°; C10-Si11-C14-N15 173°; Si11-C14-N15-H35 -66°", "energy_above_the_lowest_kcal_per_mol": 0.52}
{"conformer": "4", "shape": "C9-C10-Si11-C12 39°; C10-Si11-C14-N15 -167°; Si11-C14-N15-H35 66°", "energy_above_the_lowest_kcal_per_mol": 0.59}
{"conformer": "5", "shape": "C9-C10-Si11-C12 162°; C10-Si11-C14-N15 -81°; Si11-C14-N15-H35 179°", "energy_above_the_lowest_kcal_per_mol": 1.00}

C[C@H]1Cc2cnncc2[C@H]1O[C@@H]1CCC[C@@H]2NCC[C@H]12

{"conformer": "1", "shape": "C9-C10-O11-C12 -70°; C10-O11-C12-C13 -72°; O11 on C12 equatorial; N17 on C16 equatorial; C19 on C20 axial", "energy_above_the_lowest_kcal_per_mol": 0.00}
{"conformer": "2", "shape": "C9-C10-O11-C12 -109°; C10-O11-C12-C13 -75°; O11 on C12 axial; N17 on C16 axial; C19 on C20 equatorial", "energy_above_the_lowest_kcal_per_mol": 0.31}
{"conformer": "3", "shape": "C9-C10-O11-C12 -76°; C10-O11-C12-C13 -78°; O11 on C12 equatorial; N17 on C16 equatorial; C19 on C20 axial", "energy_above_the_lowest_kcal_per_mol": 0.56}
{"conformer": "4", "shape": "C9-C10-O11-C12 -143°; C10-O11-C12-C13 -67°; O11 on C12 equatorial; N17 on C16 equatorial; C19 on C20 axial", "energy_above_the_lowest_kcal_per_mol": 0.68}
{"conformer": "5", "shape": "C9-C10-O11-C12 -135°; C10-O11-C12-C13 -154°; O11 on C12 equatorial; N17 on C16 equatorial; C19 on C20 axial", "energy_above_the_lowest_kcal_per_mol": 1.19}